Isomers, calculated (isolated molecules, 298.15 K, machine-learned potential, ±1.8 kJ/mol):

C17H22N2S:

| isomer | enthalpy above the lowest of these (kJ/mol) |
| --- | --- |
| CS[C@H]1CCC[C@@H](CNc2nccc3ccccc23)C1 | 0 |
| CS[C@H]1CCC[C@H](CNc2nccc3ccccc23)C1 | 7 |

C11H12Cl2:

| isomer | enthalpy above the lowest of these (kJ/mol) |
| --- | --- |
| C=CCC[C@H](Cl)c1ccc(Cl)cc1 | 0 |
| ClC[C@H]1CC[C@@H]1c1ccc(Cl)cc1 | 11 |
| Clc1ccc(C[C@H](Cl)C2CC2)cc1 | 19 |